## Reaction thermochemistry, calculated (gas phase, 298.15 K, from a machine-learned potential, ±2 kJ/mol)

{"reaction": "CC(=O)COCCl + O (water) = CC(=O)COCO + Cl (hydrogen chloride)", "delta_h_kj_per_mol": 0.8, "delta_g_kj_per_mol": 5.2, "log10_k": -0.9}
{"reaction": "NNC1COC1 + ClCl (chlorine) = NNC1(Cl)COC1 + Cl (hydrogen chloride)", "delta_h_kj_per_mol": -149.4, "delta_g_kj_per_mol": -145.3, "log10_k": 25.5}
{"reaction": "O=CC=CC=CCO + C=CC=C (1,3-butadiene) = O=CC=CC1CC=CCC1CO", "delta_h_kj_per_mol": -150.8, "delta_g_kj_per_mol": -87.6, "log10_k": 15.3}
{"reaction": "C#CCCC(=O)OOC + C (methane) = C#CCC (ethylacetylene) + COOC(C)=O", "delta_h_kj_per_mol": 9.0, "delta_g_kj_per_mol": -0.7, "log10_k": 0.1}
{"reaction": "OB(O)C1CN1 + ClCl (chlorine) = OB(O)C1NC1Cl + Cl (hydrogen chloride)", "delta_h_kj_per_mol": -123.9, "delta_g_kj_per_mol": -122.4, "log10_k": 21.4}
{"reaction": "OC1CCN(S)CC1 = O=C1CCN(S)CC1 + [H][H] (hydrogen)", "delta_h_kj_per_mol": 65.0, "delta_g_kj_per_mol": 26.9, "log10_k": -4.7}
{"reaction": "CC12CCCC1CC2 + ClCl (chlorine) = ClCC12CCCC1CC2 + Cl (hydrogen chloride)", "delta_h_kj_per_mol": -124.2, "delta_g_kj_per_mol": -122.0, "log10_k": 21.4}